**Conformers, computed (isolated molecules, atoms numbered as in the SMILES, hydrogens last, from a machine-learned potential, ±0.1 kcal/mol)**

O=C(Cc1ccc([N+](=O)[O-])cc1)SCC1CCC1

conformer: shape | ΔE (kcal/mol)
- 1: O1-C2-C3-C4 -82°; C2-C3-C4-C5 -101°; C6-C7-N8-O9 0°; O1-C2-S13-C14 9°; C2-S13-C14-C15 94° | 0.00
- 2: O1-C2-C3-C4 -85°; C2-C3-C4-C5 -100°; C6-C7-N8-O9 1°; O1-C2-S13-C14 7°; C2-S13-C14-C15 89° | 0.08
- 3: O1-C2-C3-C4 80°; C2-C3-C4-C5 -71°; C6-C7-N8-O9 -1°; O1-C2-S13-C14 -5°; C2-S13-C14-C15 -79° | 0.12
- 4: O1-C2-C3-C4 80°; C2-C3-C4-C5 105°; C6-C7-N8-O9 -179°; O1-C2-S13-C14 -5°; C2-S13-C14-C15 -78° | 0.12
- 5: O1-C2-C3-C4 84°; C2-C3-C4-C5 109°; C6-C7-N8-O9 -179°; O1-C2-S13-C14 -6°; C2-S13-C14-C15 -77° | 0.14

CC[C@H]1C[C@]2(Cc3ccc4[nH]cnc4c3CN)CCCC[C@H]12

- 1: C1-C2-C3-C4 68°; C4-C5-C6-C7 53°; C5-C6-C7-C8 -90°; C14-C15-C16-N17 -62°; C15-C16-N17-H39 -56° | 0.00
- 2: C1-C2-C3-C4 67°; C4-C5-C6-C7 -67°; C5-C6-C7-C8 82°; C14-C15-C16-N17 63°; C15-C16-N17-H39 56°; C4 on C5 axial; C6 on C5 axial; C3 on C22 axial | 0.59
- 3: C1-C2-C3-C4 -171°; C4-C5-C6-C7 176°; C5-C6-C7-C8 -80°; C14-C15-C16-N17 -61°; C15-C16-N17-H39 -56° | 1.02
- 4: C1-C2-C3-C4 -53°; C4-C5-C6-C7 176°; C5-C6-C7-C8 -80°; C14-C15-C16-N17 -61°; C15-C16-N17-H39 -56° | 2.15
- 5: C1-C2-C3-C4 -171°; C4-C5-C6-C7 55°; C5-C6-C7-C8 -91°; C14-C15-C16-N17 -64°; C15-C16-N17-H39 61° | 2.81

CC[C@H]1C[C@]2(Cc3ccc4[nH]cnc4c3CN)CCCC[C@@H]12

- 1: C1-C2-C3-C4 71°; C4-C5-C6-C7 -74°; C5-C6-C7-C8 -84°; C14-C15-C16-N17 -62°; C15-C16-N17-H39 -56°; C4 on C5 equatorial; C6 on C5 axial; C3 on C22 equatorial | 0.00
- 2: C1-C2-C3-C4 -179°; C4-C5-C6-C7 -86°; C5-C6-C7-C8 27°; C14-C15-C16-N17 -103°; C15-C16-N17-H39 60°; C4 on C5 equatorial; C6 on C5 axial; C3 on C22 equatorial | 0.11
- 3: C1-C2-C3-C4 -178°; C4-C5-C6-C7 -74°; C5-C6-C7-C8 -84°; C14-C15-C16-N17 -62°; C15-C16-N17-H39 60°; C4 on C5 equatorial; C6 on C5 axial; C3 on C22 equatorial | 0.14
- 4: C1-C2-C3-C4 69°; C4-C5-C6-C7 -85°; C5-C6-C7-C8 26°; C14-C15-C16-N17 -103°; C15-C16-N17-H39 177°; C4 on C5 equatorial; C6 on C5 axial; C3 on C22 equatorial | 0.27
- 5: C1-C2-C3-C4 68°; C4-C5-C6-C7 -115°; C5-C6-C7-C8 -119°; C14-C15-C16-N17 -107°; C15-C16-N17-H39 60°; C4 on C5 equatorial; C6 on C5 axial; C3 on C22 equatorial | 1.45

CC[C@H]1C[C@@]2(Cc3ccc4[nH]cnc4c3CN)CCCC[C@@H]12

- 1: C1-C2-C3-C4 66°; C4-C5-C6-C7 66°; C5-C6-C7-C8 88°; C14-C15-C16-N17 63°; C15-C16-N17-H39 -60° | 0.00
- 2: C1-C2-C3-C4 68°; C4-C5-C6-C7 -47°; C5-C6-C7-C8 -88°; C14-C15-C16-N17 -62°; C15-C16-N17-H39 60° | 0.27
- 3: C1-C2-C3-C4 68°; C4-C5-C6-C7 -166°; C5-C6-C7-C8 -89°; C14-C15-C16-N17 -62°; C15-C16-N17-H39 -54° | 0.46
- 4: C1-C2-C3-C4 68°; C4-C5-C6-C7 70°; C5-C6-C7-C8 -88°; C14-C15-C16-N17 -65°; C15-C16-N17-H39 65° | 0.73
- 5: C1-C2-C3-C4 -177°; C4-C5-C6-C7 71°; C5-C6-C7-C8 -83°; C14-C15-C16-N17 -103°; C15-C16-N17-H39 174° | 0.86

C=C/C=C/N(C)COC

- 1: C1-C2-C3-C4 180°; C3-C4-N5-C6 6°; C4-N5-C7-O8 -93°; N5-C7-O8-C9 67° | 0.00
- 2: C1-C2-C3-C4 -180°; C3-C4-N5-C6 7°; C4-N5-C7-O8 142°; N5-C7-O8-C9 -67° | 0.82
- 3: C1-C2-C3-C4 180°; C3-C4-N5-C6 9°; C4-N5-C7-O8 -78°; N5-C7-O8-C9 -178° | 1.25
- 4: C1-C2-C3-C4 180°; C3-C4-N5-C6 -9°; C4-N5-C7-O8 -65°; N5-C7-O8-C9 -66° | 2.22

COC(=O)c1cc(C(C)=O)c(Cl)o1

- 1: C1-O2-C3-O4 0°; O2-C3-C5-C6 0°; C6-C7-C8-C9 180° | 0.00
- 2: C1-O2-C3-O4 0°; O2-C3-C5-C6 -180°; C6-C7-C8-C9 -180° | 0.12
- 3: C1-O2-C3-O4 0°; O2-C3-C5-C6 -180°; C6-C7-C8-C9 0° | 0.97
- 4: C1-O2-C3-O4 0°; O2-C3-C5-C6 -1°; C6-C7-C8-C9 0° | 1.30